Tautomers, computed (isolated molecules, 298.15 K, ±1.4 to 4 kJ/mol):

tautomer A: tautomer B, ΔH (A to B) (kJ/mol), ΔG (A to B) (kJ/mol)
- ONCOc1nc[nH]n1: ONCOc1nnc[nH]1, 15, 15
- ONCOc1nc[nH]n1: ONCOc1ncn[nH]1, -10, -10
- ONCSC1CSCC1C#Cc1ncn[nH]1: ONCSC1CSCC1C#Cc1nc[nH]n1, 3, 3
- ONCSC1CSCC1C#Cc1ncn[nH]1: ONCSC1CSCC1C#Cc1nnc[nH]1, 22, 23
- ONc1c[nH]nn1: ONc1cn[nH]n1, -14, -15
- ONc1c[nH]nn1: ONc1cnn[nH]1, 8, 8
- ONc1c[nH]nn1: ON=c1cn[nH][nH]1, 50, 52
- ONc1c[nH]nn1: O=NC1=CNNN1, 192, 193
- ONc1cc(F)cnn1: O=NC1=CC(F)=CNN1, 165, 164
- ONc1cc(F)cnn1: ON=c1cc(F)cn[nH]1, -10, -10
- ONc1cc(S)co1: ON=C1CC(=S)CO1, -6, -5
- ONc1cc(S)co1: O=NC1C=C(S)CO1, 76, 76
- ONc1cc(S)co1: ON=C1C=C(S)CO1, -24, -25
- ONc1cc(S)co1: O=NC1CC(=S)CO1, 73, 76
- ONc1ccc(CC2CCCc3c2ncc2c3NCO2)[nH]1: ONc1ccc(CC2CCCC3=C2NC=C2OCN=C23)[nH]1, 37, 31
- ONc1ccc(CC2CCCc3c2ncc2c3NCO2)[nH]1: ON=C1CC=C(CC2CCCC3=C2NC=C2OCN=C23)N1, 32, 27
- ONc1ccc(CC2CCCc3c2ncc2c3NCO2)[nH]1: O=NC1CC=C(CC2CCCC3=C2NC=C2OCN=C23)N1, 119, 115
- ONc1ccc(CC2CCCc3c2ncc2c3NCO2)[nH]1: ON=C1CC=C(CC2CCCc3c2ncc2c3NCO2)N1, 0, -3
- ONc1ccc(CCc2ncnc3nc[nH]c23)cc1F: ONc1ccc(CCc2nc[nH]c3ncnc2-3)cc1F, 36, 35
- ONc1ccc(CCc2ncnc3nc[nH]c23)cc1F: ONc1ccc(CCc2ncnc3[nH]cnc23)cc1F, -7, -8
- ONc1ccc(CCc2ncnc3nc[nH]c23)cc1F: ONc1ccc(CCc2[nH]cnc3ncnc2-3)cc1F, 43, 42
- ONc1ccc(O)c(CC2CCCCSC2)c1: O=C1C=CC(NO)=CC1CC1CCCCSC1, 72, 73
- ONc1cccc(Cl)n1: ON=c1cccc(Cl)[nH]1, 25, 25
- ONc1cccc(O)c1: O=NC1=CCCC(=O)C1, 91, 89
- ONc1cccc(O)c1: O=C1C=CCC(NO)=C1, 55, 54
- ONc1cccc(O)c1: O=NC1=CCC=C(O)C1, 120, 120
- ONc1cccc(O)c1: O=NC1C=CCC(O)=C1, 144, 141
- ONc1cccc(O)c1COc1cncnc1: O=NC1C=CCC(O)=C1COc1cncnc1, 146, 142
- ONc1cccc(O)c1COc1cncnc1: O=NC1CC=CC(O)=C1COc1cncnc1, 147, 143
- ONc1cccc(O)c1COc1cncnc1: O=C1C=CCC(=NO)C1COc1cncnc1, 40, 36
- ONc1cccc(O)c1COc1cncnc1: O=NC1=C(COc2cncnc2)C(O)=CCC1, 137, 134
- ONc1ccccc1O: O=C1CC=CC=C1NO, 60, 58